Reaction enthalpies from bond strengths (computed, gas phase, 298.15 K, bond dissociation enthalpies in kJ/mol, ±1.9 kJ/mol):

COC1CCS1 + hydrogen chloride, Cl → COC1CC(Cl)S1 + hydrogen, [H][H]
Broken: C-H in COC1CCS1 394.1, Cl-H in hydrogen chloride, Cl 431.1
Formed: C-Cl in COC1CC(Cl)S1 329.5, H-H in hydrogen, [H][H] 435.4
ΔH = 825.2 - 764.9 = 60.3 kJ/mol

COC1CCSCC1 + hydrogen chloride, Cl → ClC1CCSCC1 + methanol, CO
Broken: C-O in COC1CCSCC1 361.7, Cl-H in hydrogen chloride, Cl 431.1
Formed: C-Cl in ClC1CCSCC1 358.5, O-H in methanol, CO 438.1
ΔH = 792.8 - 796.6 = -3.8 kJ/mol

COC1CCSN1 + water, O → methyl hydroperoxide, COO + C1CNSC1
Broken: O-C in COC1CCSN1 362.0, O-H in water, O 496.4
Formed: O-O in methyl hydroperoxide, COO 184.3, C-H in C1CNSC1 397.4
ΔH = 858.4 - 581.7 = 276.7 kJ/mol